Calculated vibrations of COP(=O)(OC)Oc1cccc(CCl)c1, C9H12ClO4P (gas phase, harmonic):

Vibrational wavenumbers, cm⁻¹: 11, 20, 34, 49, 77, 94, 96, 106, 130, 190, 212, 241, 252, 281, 312, 352, 396, 426, 458, 503, 525, 549, 589, 615, 696, 726, 744, 803, 810, 888, 900, 918, 926, 935, 991, 1008, 1023, 1099, 1104, 1116, 1171, 1180, 1192, 1192, 1194, 1220, 1220, 1281, 1303, 1308, 1322, 1349, 1480, 1484, 1488, 1497, 1509, 1510, 1517, 1518, 1530, 1644, 1653, 3058, 3060, 3099, 3144, 3147, 3164, 3174, 3176, 3184, 3200, 3201, 3216
Zero-point energy: 5.628 eV
Entropy at 298.15 K (vibrations below 60 cm^-1 counted as 60): 547.1 J/(mol K)
Rotational constants (GHz): 0.784, 0.280, 0.238